Computed vibrations (gas phase, harmonic)

**O=C(COC(F)(F)F)/N=C/c1ccncc1, C9H7F3N2O2**

Harmonic vibrations (cm^-1): 22, 27, 42, 68, 79, 90, 118, 199, 249, 274, 276, 343, 383, 422, 448, 506, 516, 568, 600, 627, 638, 674, 677, 705, 752, 828, 852, 869, 891, 902, 984, 1006, 1009, 1012, 1047, 1085, 1102, 1112, 1186, 1209, 1232, 1246, 1261, 1282, 1320, 1329, 1354, 1392, 1409, 1444, 1489, 1530, 1609, 1645, 1697, 1769, 3072, 3093, 3156, 3177, 3183, 3194, 3216
Zero-point energy: 4.308 eV
Entropy at 298.15 K (vibrations below 60 cm^-1 counted as 60): 503.9 J/(mol K)
Rotational constants (GHz): 0.980, 0.264, 0.238

**C[Si](C)(CCl)[C@H]1Cc2nc[nH]c2O1, C8H13ClN2OSi**

Harmonic vibrations (cm^-1): 5, 35, 61, 92, 120, 130, 144, 154, 177, 186, 193, 245, 266, 310, 332, 441, 463, 565, 619, 652, 668, 680, 683, 708, 717, 735, 765, 769, 772, 774, 813, 856, 868, 924, 950, 961, 1008, 1064, 1128, 1136, 1159, 1202, 1239, 1260, 1289, 1292, 1296, 1314, 1367, 1385, 1442, 1460, 1460, 1467, 1473, 1481, 1516, 1552, 1684, 3016, 3031, 3032, 3071, 3073, 3089, 3112, 3114, 3120, 3124, 3137, 3267, 3688
Zero-point energy: 5.541 eV
Entropy at 298.15 K (vibrations below 60 cm^-1 counted as 60): 513.0 J/(mol K)
Rotational constants (GHz): 1.228, 0.347, 0.320

**NNc1c(Br)cc(C(=O)O)cc1S(N)(=O)=O, C7H8BrN3O4S**

Harmonic vibrations (cm^-1): 48, 51, 66, 96, 120, 125, 158, 188, 211, 254, 258, 278, 299, 300, 344, 372, 380, 440, 466, 486, 501, 546, 566, 580, 599, 622, 640, 693, 734, 780, 786, 795, 863, 900, 921, 945, 958, 1000, 1096, 1118, 1141, 1165, 1201, 1221, 1227, 1263, 1291, 1344, 1391, 1412, 1424, 1486, 1508, 1597, 1606, 1637, 1691, 1802, 3216, 3230, 3444, 3478, 3537, 3559, 3620, 3777
Zero-point energy: 4.578 eV
Entropy at 298.15 K (vibrations below 60 cm^-1 counted as 60): 527.1 J/(mol K)
Rotational constants (GHz): 0.387, 0.324, 0.187